Computed vibrations (gas phase, harmonic)

C/N=C(/C)c1ccccc1, C9H11N

Vibrational wavenumbers, cm⁻¹: 46, 106, 144, 159, 201, 267, 275, 323, 407, 449, 512, 600, 604, 631, 712, 730, 776, 864, 931, 944, 991, 1008, 1017, 1042, 1047, 1080, 1100, 1108, 1131, 1174, 1181, 1200, 1300, 1320, 1355, 1406, 1440, 1476, 1480, 1488, 1494, 1511, 1530, 1625, 1651, 1708, 3021, 3038, 3094, 3102, 3113, 3155, 3178, 3181, 3191, 3199, 3209
Zero-point energy: 467 kJ/mol
Entropy at 298.15 K (vibrations below 60 cm^-1 counted as 60): 400.3 J/(mol K)
Rotational constants (GHz): 2.381, 0.982, 0.817

O=S(=O)(Nc1cccc2c1ncc1snnc12)c1ccoc1, C13H8N4O3S2

Vibrational wavenumbers, cm⁻¹: 10, 28, 43, 67, 99, 110, 141, 161, 198, 218, 256, 269, 282, 306, 349, 377, 390, 431, 478, 486, 516, 523, 536, 552, 592, 612, 615, 619, 631, 647, 662, 693, 728, 751, 757, 787, 830, 835, 835, 869, 873, 888, 906, 929, 932, 940, 968, 1002, 1029, 1037, 1085, 1102, 1171, 1180, 1190, 1201, 1213, 1254, 1256, 1262, 1300, 1331, 1336, 1377, 1397, 1404, 1426, 1434, 1460, 1497, 1531, 1540, 1598, 1601, 1622, 1662, 3183, 3196, 3216, 3227, 3271, 3295, 3300, 3505
Zero-point energy: 535 kJ/mol
Entropy at 298.15 K (vibrations below 60 cm^-1 counted as 60): 554.8 J/(mol K)
Rotational constants (GHz): 0.492, 0.145, 0.141

CC(C)n1ncc2c1N[C@@H](NO)O2, C7H12N4O2

Vibrational wavenumbers, cm⁻¹: 24, 68, 80, 126, 158, 205, 219, 250, 284, 290, 317, 320, 376, 434, 441, 571, 603, 642, 647, 667, 711, 798, 802, 817, 837, 880, 908, 929, 939, 964, 1027, 1049, 1087, 1100, 1160, 1166, 1186, 1211, 1227, 1302, 1332, 1360, 1361, 1369, 1377, 1407, 1409, 1426, 1464, 1488, 1498, 1504, 1506, 1516, 1521, 1600, 1634, 3044, 3050, 3054, 3063, 3124, 3130, 3134, 3143, 3272, 3466, 3529, 3831
Zero-point energy: 541 kJ/mol
Entropy at 298.15 K (vibrations below 60 cm^-1 counted as 60): 458.5 J/(mol K)
Rotational constants (GHz): 1.658, 0.492, 0.435